## Reaction thermochemistry, computed (isolated molecules, 298.15 K, ±0.03 eV)

reaction,type,ΔH (eV)
CC(C)CC(=O)c1cccc(O)c1 + CO (methanol) -> COC(O)(CC(C)C)c1cccc(O)c1,addition of methanol to the carbonyl group,-0.243
CC(C)CC(=O)c1cccc([N+](=O)[O-])c1 + O[N+](=O)[O-] (nitric acid) -> CC(C)CC(=O)c1cc([N+](=O)[O-])ccc1[N+](=O)[O-] + O (water),nitration of the aromatic ring with nitric acid,-0.955
CC(C)CC(=O)c1ccccc1 + [H][H] (hydrogen) -> CC(C)CC(O)c1ccccc1,hydrogenation of the C=O bond,-0.530
CC(C)c1cccc(C(=O)CBr)c1 + O (water) -> CC(C)c1cccc(C(O)(O)CBr)c1,hydration of the carbonyl group,-0.268
CC(C)c1cccc(C(=O)CC#N)c1 + O[N+](=O)[O-] (nitric acid) -> CC(C)c1cccc(C(=O)CC#N)c1[N+](=O)[O-] + O (water),nitration of the aromatic ring with nitric acid,-0.942
CC(C)c1cccc(C(=O)CCl)c1 + ClCl (chlorine) -> CC(C)(Cl)c1cccc(C(=O)CCl)c1 + Cl (hydrogen chloride),chlorination of a saturated carbon,-1.350
CC(C)c1cccc(C(=O)CF)c1 + C (methane) -> Cc1cccc(C(C)C)c1 + O=CCF,exchange of groups with methane,0.415
CC(C)c1cccc(C(=O)CO)c1 + C#N (hydrogen cyanide) -> CC(C)c1cccc(C(O)(C#N)CO)c1,addition of hydrogen cyanide to the carbonyl group,-0.363
CCC(=O)c1cccc(C#N)c1 + CN (methylamine) -> CCC(=NC)c1cccc(C#N)c1 + O (water),imine formation with methylamine,0.009
CCC(=O)c1cccc(C(=O)OC)c1 + ClCl (chlorine) -> CCC(=O)c1cc(Cl)cc(C(=O)OC)c1 + Cl (hydrogen chloride),chlorination of the aromatic ring,-1.236
CCC(=O)c1cccc(C(C)(C)C)c1 + C#N (hydrogen cyanide) -> CCC(O)(C#N)c1cccc(C(C)(C)C)c1,addition of hydrogen cyanide to the carbonyl group,-0.377
CCC(=O)c1cccc(C)c1 + CO (methanol) -> CCC(O)(OC)c1cccc(C)c1,addition of methanol to the carbonyl group,-0.308